# Enthalpies of homolysis, computed (isolated molecules, 298.15 K, some bonds left out, ±0.7 kcal/mol)

## CC(c1ccccn1)c1ccnc2oc3ncncc3c12

| bond | radicals formed | enthalpy of homolysis (kcal/mol) |
| --- | --- | --- |
| C-C | [CH3] (methyl radical) + [CH](c1ccccn1)c1ccnc2oc3ncncc3c12 | 75.7 |
| C-C | C[CH]c1ccnc2oc3ncncc3c12 + [c]1ccccn1 | 87.8 |
| C-C | C[CH]c1ccccn1 + [c]1ccnc2oc3ncncc3c12 | 93.7 |
| C-H | [CH2]C(c1ccccn1)c1ccnc2oc3ncncc3c12 + [H] (hydrogen atom) | 102.8 |
| C-H | CC(c1ccc[c]n1)c1ccnc2oc3ncncc3c12 + [H] (hydrogen atom) | 107.8 |
| C-H | CC(c1ccccn1)c1ccnc2oc3ncn[c]c3c12 + [H] (hydrogen atom) | 108.0 |
| C-H | CC(c1ccccn1)c1c[c]nc2oc3ncncc3c12 + [H] (hydrogen atom) | 109.1 |
| C-H | CC(c1ccccn1)c1ccnc2oc3n[c]ncc3c12 + [H] (hydrogen atom) | 109.6 |
| C-H | CC(c1c[c]ccn1)c1ccnc2oc3ncncc3c12 + [H] (hydrogen atom) | 112.2 |
| C-H | CC(c1[c]cccn1)c1ccnc2oc3ncncc3c12 + [H] (hydrogen atom) | 113.1 |
| C-H | CC(c1cc[c]cn1)c1ccnc2oc3ncncc3c12 + [H] (hydrogen atom) | 113.9 |
| C-H | CC(c1ccccn1)c1[c]cnc2oc3ncncc3c12 + [H] (hydrogen atom) | 114.0 |

## CC(c1cccnc1)c1cnncc1C=NO

| bond | radicals formed | enthalpy of homolysis (kcal/mol) |
| --- | --- | --- |
| N-O | CC(c1cccnc1)c1cnncc1C=[N] + [OH] (hydroxyl radical) | 62.9 |
| C-C | [CH3] (methyl radical) + ON=Cc1cnncc1[CH]c1cccnc1 | 71.8 |
| C-H | C[C](c1cccnc1)c1cnncc1C=NO + [H] (hydrogen atom) | 83.9 |
| O-H | CC(c1cccnc1)c1cnncc1C=N[O] + [H] (hydrogen atom) | 84.5 |
| C-C | C[CH]c1cccnc1 + ON=Cc1[c]cnnc1 | 88.3 |
| C-C | C[CH]c1cnncc1C=NO + [c]1cccnc1 | 88.7 |
| C-H | [CH2]C(c1cccnc1)c1cnncc1C=NO + [H] (hydrogen atom) | 102.1 |
| C-H | CC(c1cccnc1)c1cnncc1[C]=NO + [H] (hydrogen atom) | 102.6 |
| C-H | CC(c1[c]nccc1)c1cnncc1C=NO + [H] (hydrogen atom) | 106.9 |
| C-H | CC(c1cccnc1)c1[c]nncc1C=NO + [H] (hydrogen atom) | 107.5 |
| C-H | CC(c1cc[c]nc1)c1cnncc1C=NO + [H] (hydrogen atom) | 107.8 |
| C-H | CC(c1cccnc1)c1cnn[c]c1C=NO + [H] (hydrogen atom) | 108.6 |
| C-C | CC(c1[c]cnnc1)c1cccnc1 + [CH]=NO | 108.7 |
| C-H | CC(c1[c]ccnc1)c1cnncc1C=NO + [H] (hydrogen atom) | 112.0 |
| C-H | CC(c1c[c]cnc1)c1cnncc1C=NO + [H] (hydrogen atom) | 113.1 |

## CC(c1ccn[nH]1)c1ccc(S)c(F)c1C(F)(F)F

| bond | radicals formed | enthalpy of homolysis (kcal/mol) |
| --- | --- | --- |
| C-C | [CH3] (methyl radical) + Fc1c(S)ccc([CH]c2ccn[nH]2)c1C(F)(F)F | 71.8 |
| S-H | CC(c1ccn[nH]1)c1ccc([S])c(F)c1C(F)(F)F + [H] (hydrogen atom) | 82.3 |
| C-H | C[C](c1ccn[nH]1)c1ccc(S)c(F)c1C(F)(F)F + [H] (hydrogen atom) | 83.4 |
| C-C | C[CH]c1ccn[nH]1 + Fc1c(C(F)(F)F)[c]ccc1S | 88.5 |
| C-S | CC(c1ccn[nH]1)c1cc[c]c(F)c1C(F)(F)F + [SH] (sulfanyl radical) | 90.1 |
| C-C | C[CH]c1ccc(S)c(F)c1C(F)(F)F + [c]1ccn[nH]1 | 96.9 |
| C-H | [CH2]C(c1ccn[nH]1)c1ccc(S)c(F)c1C(F)(F)F + [H] (hydrogen atom) | 102.6 |
| C-C | CC(c1[c]c(F)c(S)cc1)c1ccn[nH]1 + F[C](F)F | 105.9 |
| N-H | CC(C1=CC=N[N]1)c1ccc(S)c(F)c1C(F)(F)F + [H] (hydrogen atom) | 106.0 |
| C-H | CC(c1ccn[nH]1)c1c[c]c(S)c(F)c1C(F)(F)F + [H] (hydrogen atom) | 113.7 |
| C-H | CC(c1ccn[nH]1)c1[c]cc(S)c(F)c1C(F)(F)F + [H] (hydrogen atom) | 113.9 |
| C-H | CC(c1c[c]n[nH]1)c1ccc(S)c(F)c1C(F)(F)F + [H] (hydrogen atom) | 117.3 |
| C-F | CC(c1ccn[nH]1)c1ccc(S)c(F)c1[C](F)F + [F] (fluorine atom) | 119.7 |
| C-H | CC(c1[c]cn[nH]1)c1ccc(S)c(F)c1C(F)(F)F + [H] (hydrogen atom) | 120.3 |
| C-F | CC(c1ccn[nH]1)c1ccc(S)[c]c1C(F)(F)F + [F] (fluorine atom) | 122.0 |